Conformers, computed (isolated molecules, atoms numbered as in the SMILES, hydrogens last, ±0.4 kJ/mol)

FCOCOCC1CC1

conformer: shape, relative energy (kJ/mol)
- 1: F1-C2-O3-C4 -74°; C2-O3-C4-O5 -69°; O3-C4-O5-C6 -70°; C4-O5-C6-C7 -179°; O5-C6-C7-C8 -86°, 0.0
- 2: F1-C2-O3-C4 74°; C2-O3-C4-O5 66°; O3-C4-O5-C6 70°; C4-O5-C6-C7 -87°; O5-C6-C7-C8 -142°, 2.0
- 3: F1-C2-O3-C4 -74°; C2-O3-C4-O5 -69°; O3-C4-O5-C6 -69°; C4-O5-C6-C7 -180°; O5-C6-C7-C8 -36°, 2.8
- 4: F1-C2-O3-C4 89°; C2-O3-C4-O5 -60°; O3-C4-O5-C6 -67°; C4-O5-C6-C7 178°; O5-C6-C7-C8 82°, 3.9
- 5: F1-C2-O3-C4 -75°; C2-O3-C4-O5 -69°; O3-C4-O5-C6 -72°; C4-O5-C6-C7 -82°; O5-C6-C7-C8 -147°, 4.0

COc1ccc(CC(=O)N(C)C[S@@](C)=O)cc1

- 1: C1-O2-C3-C4 -179°; C5-C6-C7-C8 -129°; C6-C7-C8-O9 -92°; C7-C8-N10-C11 1°; C8-N10-C12-S13 105°, 0.0
- 2: C1-O2-C3-C4 -1°; C5-C6-C7-C8 -53°; C6-C7-C8-O9 104°; C7-C8-N10-C11 3°; C8-N10-C12-S13 106°, 2.5
- 3: C1-O2-C3-C4 0°; C5-C6-C7-C8 131°; C6-C7-C8-O9 96°; C7-C8-N10-C11 -3°; C8-N10-C12-S13 104°, 2.7
- 4: C1-O2-C3-C4 0°; C5-C6-C7-C8 132°; C6-C7-C8-O9 102°; C7-C8-N10-C11 0°; C8-N10-C12-S13 106°, 3.0
- 5: C1-O2-C3-C4 0°; C5-C6-C7-C8 84°; C6-C7-C8-O9 -11°; C7-C8-N10-C11 -2°; C8-N10-C12-S13 102°, 9.8

CC(C)(CC#CC#N)c1c[nH]c(O)c1

- 1: C1-C2-C4-C5 -62°; C1-C2-C9-C10 2°; N11-C12-O13-H25 177°, 0.0
- 2: C1-C2-C4-C5 61°; C1-C2-C9-C10 4°; N11-C12-O13-H25 -178°, 0.4
- 3: C1-C2-C4-C5 -59°; C1-C2-C9-C10 -132°; N11-C12-O13-H25 -176°, 1.4

CS(=O)(=O)CC#CCCl

- 1: C1-S2-C5-C6 -56°, 0.0
- 2: C1-S2-C5-C6 179°, 9.5

C=C(C)/C=C/CC#N

- 1: C1-C2-C4-C5 -180°; C4-C5-C6-C7 0°, 0.0
- 2: C1-C2-C4-C5 -180°; C4-C5-C6-C7 122°, 2.6
- 3: C1-C2-C4-C5 39°; C4-C5-C6-C7 1°, 12.0
- 4: C1-C2-C4-C5 40°; C4-C5-C6-C7 -119°, 15.2
- 5: C1-C2-C4-C5 40°; C4-C5-C6-C7 124°, 15.3

C=C(C)/C=C\CC#N

- 1: C1-C2-C4-C5 -47°; C4-C5-C6-C7 103°, 0.0
- 2: C1-C2-C4-C5 -48°; C4-C5-C6-C7 -137°, 1.1
- 3: C1-C2-C4-C5 177°; C4-C5-C6-C7 162°, 5.2